Relaxed molecules, computed positions (nm). Atoms in no particular order

9
C2H4O2S
O -0.0869 -0.0087 0.3147
S -0.0840 -0.0648 -0.0661
H 0.0376 0.0459 0.1192
H 0.0458 -0.0111 -0.2539
C 0.0562 0.0135 -0.1486
H 0.0526 0.1213 -0.1364
H 0.1499 -0.0269 -0.1116
C -0.0480 -0.0162 0.0944
O -0.1233 -0.0530 0.1884

Bonds of each atom but hydrogen, with their lengths:
O1: O9 0.1387
S2: C5 0.1805, C8 0.1715
C5: S2 0.1805, H4 0.1086, H6 0.1085, H7 0.1085
C8: S2 0.1715, H3 0.1086, O9 0.1259
O9: O1 0.1387, C8 0.1259

Double bond: C8=O9

C8=O9 E: S2 and O1 on opposite sides

SMILES: CS/C=[O+]/[O-]

Atoms in the order of the SMILES: C5, S2, C8, O9, O1


21
C9H9NO2
C 0.0711 0.0729 0.0107
H -0.2609 0.3279 -0.0358
H 0.3941 -0.3243 -0.0490
C 0.0277 -0.0636 0.0546
C -0.0344 0.1810 0.0152
H -0.0751 0.1911 0.1160
H -0.3431 0.2112 -0.1434
H 0.0126 0.2753 -0.0123
O -0.1295 0.0772 -0.1763
C -0.1470 0.1526 -0.0833
C -0.1041 -0.0733 0.1101
N -0.2111 -0.0744 0.1547
H 0.0556 -0.2682 0.0813
C 0.1017 -0.1768 0.0452
O 0.1844 0.0959 -0.0254
C 0.2350 -0.1910 -0.0088
C 0.2947 -0.3111 -0.0090
C -0.2773 0.2225 -0.0578
H 0.2843 -0.1036 -0.0481
H -0.3234 0.1770 0.0301
H 0.2449 -0.3985 0.0312

Bonds of each atom but hydrogen, with their lengths:
C1: C4 0.1498, C5 0.1511, O15 0.1211
C4: C1 0.1498, C11 0.1433, C14 0.1356
C5: C1 0.1511, H6 0.1092, H8 0.1089, C10 0.1523
O9: C10 0.1210
C10: C5 0.1523, O9 0.1210, C18 0.1500
C11: C4 0.1433, N12 0.1159
N12: C11 0.1159
C14: C4 0.1356, H13 0.1085, C16 0.1445
O15: C1 0.1211
C16: C14 0.1445, C17 0.1341, H19 0.1078
C17: H3 0.1080, C16 0.1341, H21 0.1083
C18: H2 0.1089, H7 0.1086, C10 0.1500, H20 0.1092

Double bonds: C1=O15, C4=C14, O9=C10, C16=C17
Triple bond: C11#N12

C14=C4 Z: C16 and C1 on the same side

SMILES: C=C/C=C(/C#N)C(=O)CC(C)=O

Atoms in the order of the SMILES: C17, C16, C14, C4, C11, N12, C1, O15, C5, C10, C18, O9